**Calculated enthalpies of isomers (isolated molecules, 298.15 K)**

C7H15NOS (±0.009 eV)

isomer,relative enthalpy (eV)
CS[C@@H]1CC[C@@H](CN)CO1,0.000
CS[C@@H]1CC[C@H](CN)CO1,0.090

C10H17NO6S2 (±0.013 eV)

isomer,relative enthalpy (eV)
O=[N+]([O-])CCCS(=O)(=O)[C@@H]1C[C@@H](S)C[C@H]1O[C@H]1CO1,0.000
O=[N+]([O-])CCCS(=O)(=O)[C@@H]1C[C@@H](S)C[C@H]1O[C@@H]1CO1,0.048
O=[N+]([O-])CCCS(=O)(=O)[C@@H]1C[C@@H](S)C[C@@H]1O[C@H]1CO1,0.127
O=[N+]([O-])CCCS(=O)(=O)[C@@H]1C[C@@H](S)C[C@@H]1O[C@@H]1CO1,0.146

C6H8N2O (±0.018 eV)

isomer,relative enthalpy (eV)
N#C[C@@H]1CCN(C=O)C1,0.000
NCn1ccc(=O)cc1,0.209
CC(=O)Nn1cccc1,0.682
N#CN1CC[C@@H](C=O)C1,0.863
C=CNC(=O)NC#CC,1.409
C#CNC(=O)NC(=C)C,1.496
C#CCNC(=O)NC=C,1.580
C#CNC(=O)NCC=C,1.745